Calculated positions (Å) and forces (eV/Å, ±0.009), distorted molecules. Atoms in the order of the SMILES, hydrogens last

## COc1ccc(C(=O)/C=C/CO)cc1

Energy above the relaxed shape: 9.802 eV

C1: at (3.164, 2.848, 2.184); force (0.031, -0.423, 4.620)
O2: at (1.668, 2.782, 2.632); force (5.536, 0.058, -2.076)
C3: at (1.080, 1.886, 1.823); force (-4.101, 3.924, 5.874)
C4: at (-0.278, 1.873, 2.203); force (1.998, 0.998, -0.291)
C5: at (-1.080, 1.144, 1.473); force (-6.210, -3.496, -1.344)
C6: at (-0.689, 0.120, 0.412); force (0.226, 6.247, 4.624)
C7: at (-1.802, -0.660, -0.196); force (9.823, -0.527, -2.388)
O8: at (-2.732, -0.832, 0.431); force (-7.263, -0.942, 2.945)
C9: at (-1.244, -1.528, -1.308); force (-0.099, 4.737, 1.401)
C10: at (-2.087, -2.349, -1.770); force (1.457, -4.854, -3.566)
C11: at (-1.442, -3.259, -3.052); force (-26.798, -5.270, 12.716)
O12: at (-0.577, -2.868, -3.575); force (21.861, 12.173, -14.840)
C13: at (0.690, 0.321, 0.366); force (-6.953, -12.073, -11.505)
C14: at (1.484, 1.070, 0.921); force (11.036, 3.299, 1.376)
H15: at (3.738, 1.897, 2.421); force (-1.258, 0.743, -0.330)
H16: at (3.349, 3.111, 1.200); force (-0.479, 0.527, -1.982)
H17: at (3.669, 3.587, 2.854); force (-0.893, -0.350, -0.574)
H18: at (-0.592, 2.547, 2.965); force (-0.271, 0.245, 0.349)
H19: at (-2.216, 1.242, 1.816); force (2.275, -0.542, -1.176)
H20: at (-0.363, -1.204, -1.845); force (0.180, -0.060, 0.136)
H21: at (-2.862, -2.728, -1.180); force (-1.610, -0.213, 0.307)
H22: at (-2.624, -3.296, -3.543); force (2.625, -0.474, -0.232)
H23: at (-1.397, -4.142, -2.544); force (0.726, -2.955, 0.906)
H24: at (-0.576, -1.926, -4.090); force (-0.435, -3.328, 2.080)
H25: at (1.081, -0.500, -0.623); force (-0.217, 2.423, 3.035)
H26: at (2.583, 0.982, 0.722); force (-1.185, 0.134, -0.064)

## C=C[C@@H](F)C[C@H](C=C)C(=C)C

Energy above the relaxed shape: 6.038 eV

C1: at (1.600, 3.492, -1.527); force (4.524, -3.509, -1.180)
C2: at (0.728, 3.137, -0.664); force (3.975, -7.568, 0.785)
C3: at (0.887, 1.642, -0.007); force (-3.513, 5.960, 0.827)
F4: at (0.926, 1.961, 1.379); force (0.104, -0.407, 0.088)
C5: at (-0.384, 0.884, -0.246); force (6.368, -3.140, -2.351)
C6: at (-0.114, -0.482, 0.430); force (-8.706, 3.712, 3.895)
C7: at (0.752, -1.317, -0.149); force (10.529, -4.398, 2.637)
C8: at (2.118, -1.747, 0.696); force (-7.544, 1.229, -10.805)
C9: at (-1.569, -1.192, 0.359); force (2.052, -3.954, 1.414)
C10: at (-2.523, -1.134, -0.552); force (0.630, 3.518, -1.254)
C11: at (-1.529, -2.418, 1.284); force (-2.195, -1.582, 2.051)
H12: at (2.576, 2.822, -1.847); force (-2.760, 1.564, 1.020)
H13: at (1.586, 4.384, -1.946); force (-0.048, 3.971, -2.081)
H14: at (-0.069, 3.548, -0.326); force (-4.913, 3.292, 1.859)
H15: at (1.798, 1.243, -0.210); force (2.296, -1.553, -1.009)
H16: at (-1.182, 1.428, 0.011); force (-3.090, 1.613, 1.095)
H17: at (-0.283, 0.671, -1.343); force (-0.862, 0.330, 0.619)
H18: at (-0.044, -0.328, 1.579); force (0.580, -0.204, -1.955)
H19: at (0.750, -1.623, -1.165); force (-0.189, -0.092, -0.680)
H20: at (2.672, -2.375, 0.090); force (1.508, -1.158, -0.484)
H21: at (2.151, -1.611, 1.626); force (0.458, 1.201, 7.205)
H22: at (-2.310, -0.144, -1.139); force (-1.551, -2.138, 0.156)
H23: at (-3.410, -1.785, -0.606); force (0.678, 0.637, -0.082)
H24: at (-0.729, -3.227, 1.170); force (-0.496, 1.811, 0.165)
H25: at (-2.478, -3.106, 1.286); force (1.209, 1.478, -0.680)
H26: at (-1.639, -2.038, 2.364); force (0.954, -0.614, -1.256)

## C=C[C@@H](OC/C=C/C(N)=O)c1ccccc1

Energy above the relaxed shape: 10.312 eV

C1: at (2.971, 1.587, -0.649); force (1.678, 2.800, 6.567)
C2: at (2.011, 0.974, -1.235); force (-0.488, 0.119, -1.371)
C3: at (0.598, 1.116, -0.835); force (-2.402, -0.025, -1.798)
O4: at (0.142, -0.187, -1.161); force (-0.856, -1.656, 2.284)
C5: at (-1.274, -0.343, -0.899); force (-0.670, 2.579, -1.912)
C6: at (-1.827, -1.673, -1.227); force (-5.554, 2.038, 1.818)
C7: at (-1.120, -2.678, -1.482); force (5.271, -5.879, 0.309)
C8: at (-1.659, -4.203, -1.456); force (5.106, 4.936, -0.438)
N9: at (-0.640, -5.133, -1.478); force (2.646, 0.813, -0.461)
O10: at (-2.811, -4.260, -1.317); force (-4.164, -2.539, 0.187)
C11: at (0.178, 1.578, 0.738); force (0.926, 3.203, -11.645)
C12: at (0.488, 0.891, 1.725); force (1.426, -6.744, 4.573)
C13: at (0.188, 1.488, 3.013); force (8.144, -25.356, -0.576)
C14: at (-0.159, 2.543, 3.181); force (-7.155, 22.397, 2.267)
C15: at (-0.357, 3.380, 1.891); force (-2.064, 7.774, 12.759)
C16: at (-0.194, 2.956, 0.769); force (0.965, -0.103, -10.196)
H17: at (3.997, 1.395, -0.648); force (1.481, -0.213, -1.470)
H18: at (2.871, 2.177, 0.454); force (-0.556, -1.415, -3.051)
H19: at (2.290, 0.516, -2.197); force (-0.839, -0.338, 0.569)
H20: at (0.119, 1.760, -1.790); force (0.568, -0.517, 2.976)
H21: at (-1.720, 0.122, 0.027); force (1.096, -0.852, -0.351)
H22: at (-1.575, 0.386, -1.679); force (-1.159, -0.271, 0.209)
H23: at (-3.008, -1.971, -1.074); force (2.794, 1.458, -0.530)
H24: at (-0.016, -2.557, -1.284); force (-0.912, -0.185, -0.925)
H25: at (0.440, -4.874, -1.634); force (-3.946, -0.308, 0.398)
H26: at (-0.851, -6.053, -1.780); force (-0.320, -0.739, 0.052)
H27: at (0.853, -0.309, 1.571); force (-0.978, 3.694, 0.666)
H28: at (0.397, 0.574, 3.842); force (-0.619, 2.991, -1.510)
H29: at (-0.297, 3.019, 4.193); force (-0.116, -0.351, -1.420)
H30: at (-0.590, 4.575, 2.083); force (0.510, -3.220, -0.345)
H31: at (-0.248, 3.964, -0.171); force (0.190, -4.092, 2.366)

## CC(=O)OC(=O)C(=O)S

Energy above the relaxed shape: 2.052 eV

C1: at (0.054, 0.437, -2.342); force (-2.162, 2.827, 2.890)
C2: at (-0.480, 0.077, -0.945); force (-4.711, 2.212, -3.148)
O3: at (-1.567, 0.598, -0.535); force (4.115, -2.325, 0.081)
O4: at (0.237, -0.939, -0.511); force (0.418, -0.583, 4.355)
C5: at (0.241, -1.011, 1.079); force (-0.147, 6.267, -6.894)
O6: at (0.073, -1.936, 1.648); force (-0.884, -7.842, 3.765)
C7: at (0.362, 0.340, 1.653); force (1.054, 2.810, 1.119)
O8: at (0.725, 1.334, 1.080); force (0.172, -0.283, -1.133)
S9: at (0.134, 0.515, 3.365); force (-0.515, -0.897, 0.333)
H10: at (0.189, -0.318, -2.955); force (0.908, -4.471, -2.240)
H11: at (1.003, 0.799, -2.065); force (1.206, 1.316, -0.539)
H12: at (-0.650, 1.023, -2.948); force (0.518, 0.815, 0.948)
H13: at (-0.320, -0.744, 3.489); force (0.031, 0.153, 0.461)